Calculated reaction enthalpies from bond strengths (isolated molecules, 298.15 K, bond dissociation enthalpies in kJ/mol, ±2 kJ/mol)

O=Cc1ncncn1 + chlorine (ClCl) -> O=Cc1ncnc(Cl)n1 + hydrogen chloride (Cl); broken C-H in O=Cc1ncncn1 455, Cl-Cl in chlorine (ClCl) 242; formed C-Cl in O=Cc1ncnc(Cl)n1 388, H-Cl in hydrogen chloride (Cl) 431; ΔH 697 - 819 = -122 kJ/mol